A relaxed molecule, calculated positions (Å). Atoms in the order of the SMILES, hydrogens last

{"atoms": ["C", "C", "C", "C", "C", "C", "C", "C", "C", "O", "C", "C", "C", "H", "H", "H", "H", "H", "H", "H", "H", "H", "H", "H", "H"],
 "positions": [[3.137, 3.195, 0.778], [3.209, 2.893, 2.071], [2.369, 1.858, 2.772], [1.419, 1.163, 1.908], [0.638, 0.593, 1.183], [-0.292, -0.088, 0.337], [0.093, -1.213, -0.388], [-0.807, -1.89, -1.206], [-2.121, -1.437, -1.302], [-3.081, -2.023, -2.062], [-2.703, -3.167, -2.802], [-2.52, -0.309, -0.582], [-1.618, 0.356, 0.225], [2.438, 2.692, 0.124], [3.777, 3.954, 0.352], [3.917, 3.411, 2.707], [3.028, 1.124, 3.243], [1.824, 2.337, 3.59], [1.113, -1.566, -0.312], [-0.474, -2.757, -1.753], [-2.362, -3.968, -2.144], [-1.917, -2.929, -3.521], [-3.593, -3.488, -3.332], [-3.543, 0.026, -0.673], [-1.931, 1.228, 0.782]]}

Bonds of each atom but hydrogen, with their lengths:
C1: C2 1.330, H14 1.081, H15 1.080
C2: C1 1.330, C3 1.506, H16 1.084
C3: C2 1.506, C4 1.460, H17 1.093, H18 1.093
C4: C3 1.460, C5 1.209
C5: C4 1.209, C6 1.430
C6: C5 1.430, C7 1.393, C13 1.403
C7: C6 1.393, C8 1.392, H19 1.082
C8: C7 1.392, C9 1.393, H20 1.078
C9: C8 1.393, O10 1.357, C12 1.396
O10: C9 1.357, C11 1.414
C11: O10 1.414, H21 1.091, H22 1.092, H23 1.084
C12: C9 1.396, C13 1.381, H24 1.080
C13: C6 1.403, C12 1.381, H25 1.081

Double bond: C1=C2
Triple bond: C4#C5
Aromatic bonds: C6:C7, C6:C13, C7:C8, C8:C9, C9:C12, C12:C13

SMILES: C=CCC#Cc1ccc(OC)cc1